# Conformers, calculated (isolated molecules, atoms numbered as in the SMILES, hydrogens last, from a machine-learned potential, ±0.1 kcal/mol)

## O=C(O)Cc1ccccc1 (carboxymethylbenzene)

conformer: shape | relative energy (kcal/mol)
- 1: O1-C2-O3-H11 2°; O1-C2-C4-C5 -96°; C2-C4-C5-C6 -98° | 0.00
- 2: O1-C2-O3-H11 0°; O1-C2-C4-C5 0°; C2-C4-C5-C6 90° | 0.42
- 3: O1-C2-O3-H11 -178°; O1-C2-C4-C5 164°; C2-C4-C5-C6 91° | 3.03
- 4: O1-C2-O3-H11 180°; O1-C2-C4-C5 0°; C2-C4-C5-C6 89° | 5.51

## O=[N+]([O-])Nc1ccccc1 (nitroaminobenzene)

- 1: O1-N2-N4-C5 -28°; N2-N4-C5-C6 -118° | 0.00
- 2: O1-N2-N4-C5 26°; N2-N4-C5-C6 -141° | 1.29

## C#CCC(=O)c1cccc(C(C)=O)c1

- 1: C2-C3-C4-O5 -114°; C3-C4-C6-C7 4°; C9-C10-C11-C12 -179° | 0.00
- 2: C2-C3-C4-O5 -117°; C3-C4-C6-C7 -179°; C9-C10-C11-C12 178° | 0.07
- 3: C2-C3-C4-O5 -115°; C3-C4-C6-C7 -175°; C9-C10-C11-C12 2° | 0.27
- 4: C2-C3-C4-O5 0°; C3-C4-C6-C7 180°; C9-C10-C11-C12 0° | 0.91
- 5: C2-C3-C4-O5 0°; C3-C4-C6-C7 0°; C9-C10-C11-C12 179° | 1.00

## C#CCC(=O)c1cccc(C(C)C)c1

- 1: C2-C3-C4-O5 -115°; C3-C4-C6-C7 -179°; C9-C10-C11-C12 118° | 0.00
- 2: C2-C3-C4-O5 -113°; C3-C4-C6-C7 1°; C9-C10-C11-C12 119° | 0.18
- 3: C2-C3-C4-O5 -112°; C3-C4-C6-C7 1°; C9-C10-C11-C12 -61° | 0.24
- 4: C2-C3-C4-O5 -112°; C3-C4-C6-C7 -2°; C9-C10-C11-C12 -61° | 0.26
- 5: C2-C3-C4-O5 -114°; C3-C4-C6-C7 -178°; C9-C10-C11-C12 62° | 0.28

## C#CCC(=O)c1cccc(C(N)=O)c1

- 1: C2-C3-C4-O5 -116°; C3-C4-C6-C7 -179°; C9-C10-C11-N12 161°; C10-C11-N12-H21 -21° | 0.00
- 2: C2-C3-C4-O5 -113°; C3-C4-C6-C7 -1°; C9-C10-C11-N12 -164°; C10-C11-N12-H21 174° | 0.07
- 3: C2-C3-C4-O5 -117°; C3-C4-C6-C7 6°; C9-C10-C11-N12 166°; C10-C11-N12-H21 -174° | 0.10
- 4: C2-C3-C4-O5 -114°; C3-C4-C6-C7 -177°; C9-C10-C11-N12 20°; C10-C11-N12-H21 22° | 0.44
- 5: C2-C3-C4-O5 -119°; C3-C4-C6-C7 -177°; C9-C10-C11-N12 -163°; C10-C11-N12-H21 173° | 0.71

## C#CCC(=O)c1cccc(CN)c1

- 1: C2-C3-C4-O5 -115°; C3-C4-C6-C7 3°; C9-C10-C11-N12 43°; C10-C11-N12-H22 67° | 0.00
- 2: C2-C3-C4-O5 114°; C3-C4-C6-C7 176°; C9-C10-C11-N12 135°; C10-C11-N12-H22 175° | 0.02
- 3: C2-C3-C4-O5 -116°; C3-C4-C6-C7 -177°; C9-C10-C11-N12 95°; C10-C11-N12-H22 -59° | 0.24
- 4: C2-C3-C4-O5 -113°; C3-C4-C6-C7 1°; C9-C10-C11-N12 -89°; C10-C11-N12-H22 -59° | 0.35
- 5: C2-C3-C4-O5 114°; C3-C4-C6-C7 -4°; C9-C10-C11-N12 -93°; C10-C11-N12-H22 -59° | 0.37